## Bond dissociation enthalpy by substituent (calculated, gas phase, 298.15 K, ±0.6 kcal/mol)

substituent	molecule	product	bond dissociation enthalpy (kcal/mol)
hydroxymethyl	CC(=O)Oc1cccc2ccc(CO)cc12	CC(=O)Oc1cccc2ccc(CO)[c]c12 + [H]	113.2
ethyl	CCc1ccc2cccc(OC(C)=O)c2c1	CCc1[c]c2c(OC(C)=O)cccc2cc1 + [H]	113.1
amino	CC(=O)Oc1cccc2ccc(N)cc12	CC(=O)Oc1cccc2ccc(N)[c]c12 + [H]	114.1
mercapto	CC(=O)Oc1cccc2ccc(S)cc12	CC(=O)Oc1cccc2ccc(S)[c]c12 + [H]	113.4
cyano	CC(=O)Oc1cccc2ccc(C#N)cc12	CC(=O)Oc1cccc2ccc(C#N)[c]c12 + [H]	114.9
nitro	CC(=O)Oc1cccc2ccc([N+](=O)[O-])cc12	CC(=O)Oc1cccc2ccc([N+](=O)[O-])[c]c12 + [H]	115.9
isopropyl	CC(=O)Oc1cccc2ccc(C(C)C)cc12	CC(=O)Oc1cccc2ccc(C(C)C)[c]c12 + [H]	112.9
acetoxy	CC(=O)Oc1ccc2cccc(OC(C)=O)c2c1	CC(=O)Oc1[c]c2c(OC(C)=O)cccc2cc1 + [H]	112.7
vinyl	C=Cc1ccc2cccc(OC(C)=O)c2c1	C=Cc1[c]c2c(OC(C)=O)cccc2cc1 + [H]	113.5
methoxycarbonyl	COC(=O)c1ccc2cccc(OC(C)=O)c2c1	COC(=O)c1[c]c2c(OC(C)=O)cccc2cc1 + [H]	114.1
methylthio	CSc1ccc2cccc(OC(C)=O)c2c1	CSc1[c]c2c(OC(C)=O)cccc2cc1 + [H]	112.7
tert-butyl	CC(=O)Oc1cccc2ccc(C(C)(C)C)cc12	CC(=O)Oc1cccc2ccc(C(C)(C)C)[c]c12 + [H]	111.7
chloro	CC(=O)Oc1cccc2ccc(Cl)cc12	CC(=O)Oc1cccc2ccc(Cl)[c]c12 + [H]	114.9
formyl	CC(=O)Oc1cccc2ccc(C=O)cc12	CC(=O)Oc1cccc2ccc(C=O)[c]c12 + [H]	113.9
acetyl	CC(=O)Oc1cccc2ccc(C(C)=O)cc12	CC(=O)Oc1cccc2ccc(C(C)=O)[c]c12 + [H]	112.2
fluoro	CC(=O)Oc1cccc2ccc(F)cc12	CC(=O)Oc1cccc2ccc(F)[c]c12 + [H]	116.0
carboxy	CC(=O)Oc1cccc2ccc(C(=O)O)cc12	CC(=O)Oc1cccc2ccc(C(=O)O)[c]c12 + [H]	114.2
H	1-acetoxynaphthalene, CC(=O)Oc1cccc2ccccc12	CC(=O)Oc1cccc2ccc[c]c12 + [H]	113.1
carbamoyl	CC(=O)Oc1cccc2ccc(C(N)=O)cc12	CC(=O)Oc1cccc2ccc(C(N)=O)[c]c12 + [H]	111.8
acetamido	CC(=O)Nc1ccc2cccc(OC(C)=O)c2c1	CC(=O)Nc1[c]c2c(OC(C)=O)cccc2cc1 + [H]	113.0